# Heats of reaction, computed (isolated molecules, 298.15 K, from a machine-learned potential, ±0.8 kcal/mol)

| reaction | heat of reaction (kcal/mol) |
| --- | --- |
| c1ccc2c(c1)CCO2 + nitric acid, O[N+](=O)[O-] ⇌ O=[N+]([O-])c1cccc2c1CCO2 + water, O | -30.9 |
| c1ccc2c(c1)CCO2 + chlorine, ClCl ⇌ ClC1COc2ccccc21 + hydrogen chloride, Cl | -29.7 |
| c1ccc2c(c1)CCO2 + chlorine, ClCl ⇌ Clc1ccc2c(c1)CCO2 + hydrogen chloride, Cl | -29.0 |
| c1ccc2c(c1)CCO2 + chlorine, ClCl ⇌ ClC1Cc2ccccc2O1 + hydrogen chloride, Cl | -32.7 |
| c1ccc2c(c1)CCO2 + nitric acid, O[N+](=O)[O-] ⇌ O=[N+]([O-])c1ccc2c(c1)OCC2 + water, O | -30.7 |
| c1ccc2c(c1)CCO2 + chlorine, ClCl ⇌ Clc1cccc2c1CCO2 + hydrogen chloride, Cl | -30.3 |
| c1ccc2c(c1)CN2 + chlorine, ClCl ⇌ ClC1Nc2ccccc21 + hydrogen chloride, Cl | -30.4 |
| c1ccc2c(c1)CN2 + chlorine, ClCl ⇌ Clc1ccc2c(c1)CN2 + hydrogen chloride, Cl | -29.1 |
| c1ccc2c(c1)CN2 + nitric acid, O[N+](=O)[O-] ⇌ O=[N+]([O-])c1ccc2c(c1)NC2 + water, O | -31.2 |
| c1ccc2c(c1)CN2 + chlorine, ClCl ⇌ Clc1cccc2c1NC2 + hydrogen chloride, Cl | -29.2 |
| c1ccc2c(c1)CN2 + nitric acid, O[N+](=O)[O-] ⇌ O=[N+]([O-])c1cccc2c1CN2 + water, O | -31.1 |
| c1ccc2c(c1)CNCC2CSc1cc2cnccc2[nH]1 + nitric acid, O[N+](=O)[O-] ⇌ O=[N+]([O-])c1cccc2c1CNCC2CSc1cc2cnccc2[nH]1 + water, O | -28.1 |
| c1ccc2c(c1)CNCC2CSc1cc2cnccc2[nH]1 + chlorine, ClCl ⇌ Clc1cccc2c1C(CSc1cc3cnccc3[nH]1)CNC2 + hydrogen chloride, Cl | -28.9 |
| c1ccc2c(c1)CNCC2CSc1cc2cnccc2[nH]1 + hydrogen peroxide, OO ⇌ O=S(CC1CNCc2ccccc21)c1cc2cnccc2[nH]1 + water, O | -48.2 |
| c1ccc2c(c1)CNCC2CSc1cc2cnccc2[nH]1 + chlorine, ClCl ⇌ ClC1NCC(CSc2cc3cnccc3[nH]2)c2ccccc21 + hydrogen chloride, Cl | -35.1 |
| c1ccc2c(c1)CNCC2CSc1cc2cnccc2[nH]1 + chlorine, ClCl ⇌ Clc1c(SCC2CNCc3ccccc32)[nH]c2ccncc12 + hydrogen chloride, Cl | -25.8 |
| c1ccc2c(c1)CNCC2CSc1cc2cnccc2[nH]1 + methane, C ⇌ CC1CNCc2ccccc21 + CSc1cc2cnccc2[nH]1 | 7.4 |
| c1ccc2c(c1)CNCC2CSc1cc2cnccc2[nH]1 + chlorine, ClCl ⇌ ClC1NCc2ccccc2C1CSc1cc2cnccc2[nH]1 + hydrogen chloride, Cl | -32.8 |
| c1ccc2c(c1)CNCC2CSc1cc2cnccc2[nH]1 + nitric acid, O[N+](=O)[O-] ⇌ O=[N+]([O-])c1cncc2cc(SCC3CNCc4ccccc43)[nH]c12 + water, O | -34.1 |
| c1ccc2c(c1)CSCN2 + chlorine, ClCl ⇌ Clc1cccc2c1NCSC2 + hydrogen chloride, Cl | -30.4 |
| c1ccc2c(c1)CSCN2 + chlorine, ClCl ⇌ ClC1Nc2ccccc2CS1 + hydrogen chloride, Cl | -27.6 |
| c1ccc2c(c1)CSCN2 + hydrogen peroxide, OO ⇌ O=S1CNc2ccccc2C1 + water, O | -51.9 |
| c1ccc2c(c1)CSCN2 + nitric acid, O[N+](=O)[O-] ⇌ O=[N+]([O-])c1ccc2c(c1)NCSC2 + water, O | -30.3 |
| c1ccc2c(c1)CSCN2 + chlorine, ClCl ⇌ ClC1SCNc2ccccc21 + hydrogen chloride, Cl | -28.6 |
| c1ccc2c(c1)CSCN2 + chlorine, ClCl ⇌ Clc1ccc2c(c1)CSCN2 + hydrogen chloride, Cl | -29.2 |
| c1ccc2c(c1)CSCN2 + nitric acid, O[N+](=O)[O-] ⇌ O=[N+]([O-])c1cccc2c1NCSC2 + water, O | -31.8 |
| c1ccc2c(c1)NCN2CNC1CCCCCO1 + chlorine, ClCl ⇌ ClC1CCCOC(NCN2CNc3ccccc32)C1 + hydrogen chloride, Cl | -28.7 |
| c1ccc2c(c1)NCN2CNC1CCCCCO1 + nitric acid, O[N+](=O)[O-] ⇌ O=[N+]([O-])c1ccc2c(c1)NCN2CNC1CCCCCO1 + water, O | -33.1 |
| c1ccc2c(c1)NCN2CNC1CCCCCO1 + chlorine, ClCl ⇌ Clc1cccc2c1NCN2CNC1CCCCCO1 + hydrogen chloride, Cl | -27.5 |
| c1ccc2c(c1)NCN2CNC1CCCCCO1 + nitric acid, O[N+](=O)[O-] ⇌ O=[N+]([O-])c1cccc2c1NCN2CNC1CCCCCO1 + water, O | -34.3 |
| c1ccc2c(c1)NCN2CNC1CCCCCO1 + chlorine, ClCl ⇌ Clc1ccc2c(c1)N(CNC1CCCCCO1)CN2 + hydrogen chloride, Cl | -30.0 |
| c1ccc2c(c1)NCN2CNC1CCCCCO1 + chlorine, ClCl ⇌ ClC1(NCN2CNc3ccccc32)CCCCCO1 + hydrogen chloride, Cl | -36.1 |
| c1ccc2c(c1)NCO2 + chlorine, ClCl ⇌ ClC1Nc2ccccc2O1 + hydrogen chloride, Cl | -36.1 |
| c1ccc2c(c1)NCO2 + chlorine, ClCl ⇌ Clc1cccc2c1OCN2 + hydrogen chloride, Cl | -27.8 |
| c1ccc2c(c1)NCO2 + nitric acid, O[N+](=O)[O-] ⇌ O=[N+]([O-])c1cccc2c1OCN2 + water, O | -26.6 |
| c1ccc2c(c1)NCO2 + chlorine, ClCl ⇌ Clc1ccc2c(c1)NCO2 + hydrogen chloride, Cl | -28.8 |
| c1ccc2c(c1)OCC1CCCCC21 + chlorine, ClCl ⇌ Clc1ccc2c(c1)C1CCCCC1CO2 + hydrogen chloride, Cl | -28.9 |
| c1ccc2c(c1)OCC1CCCCC21 + chlorine, ClCl ⇌ ClC12CCCCC1c1ccccc1OC2 + hydrogen chloride, Cl | -32.9 |
| c1ccc2c(c1)OCC1CCCCC21 + nitric acid, O[N+](=O)[O-] ⇌ O=[N+]([O-])c1ccc2c(c1)C1CCCCC1CO2 + water, O | -32.6 |
| c1ccc2c(c1)OCC1CCCCC21 + chlorine, ClCl ⇌ Clc1cccc2c1C1CCCCC1CO2 + hydrogen chloride, Cl | -29.4 |
| c1ccc2c(c1)OCC1CCCCC21 + chlorine, ClCl ⇌ ClC1CCCC2COc3ccccc3C12 + hydrogen chloride, Cl | -31.1 |
| c1ccc2c(c1)OCC1CCCCC21 + nitric acid, O[N+](=O)[O-] ⇌ O=[N+]([O-])c1ccc2c(c1)OCC1CCCCC21 + water, O | -31.2 |
| c1ccc2c(c1)ccc1c(OC3CCCCC3)cccc12 + nitric acid, O[N+](=O)[O-] ⇌ O=[N+]([O-])c1cccc2c1ccc1c(OC3CCCCC3)cccc12 + water, O | -26.8 |
| c1ccc2c(c1)ccc1c(OC3CCCCC3)cccc12 + chlorine, ClCl ⇌ ClC1CCC(Oc2cccc3c2ccc2ccccc23)CC1 + hydrogen chloride, Cl | -32.6 |
| c1ccc2c(c1)ccc1c(OC3CCCCC3)cccc12 + chlorine, ClCl ⇌ Clc1cc2ccccc2c2cccc(OC3CCCCC3)c12 + hydrogen chloride, Cl | -22.2 |
| c1ccc2c(c1)ccc1c(OC3CCCCC3)cccc12 + chlorine, ClCl ⇌ Clc1cc(OC2CCCCC2)c2ccc3ccccc3c2c1 + hydrogen chloride, Cl | -30.0 |
| c1ccc2c(c1)ccc1c(OC3CCCCC3)cccc12 + chlorine, ClCl ⇌ ClC1CCCCC1Oc1cccc2c1ccc1ccccc12 + hydrogen chloride, Cl | -31.3 |
| c1ccc2c(c1)ccc1c(OC3CCCCC3)cccc12 + nitric acid, O[N+](=O)[O-] ⇌ O=[N+]([O-])c1ccc2c(ccc3ccccc32)c1OC1CCCCC1 + water, O | -25.5 |